**Tautomers, calculated (gas phase, 298.15 K, ±0.03 eV)**

| tautomer A | tautomer B | ΔH (A to B) (eV) | ΔG (A to B) (eV) | B at equilibrium (%) |
| --- | --- | --- | --- | --- |
| OCC(=S)c1ccc(C(F)(F)F)cc1 | OC=C(S)c1ccc(C(F)(F)F)cc1 | -0.154 | -0.164 | >99 |
| OCC(=S)c1ccc(C(F)(F)F)cc1 | O=CC(S)c1ccc(C(F)(F)F)cc1 | -0.200 | -0.233 | >99 |
| S=C(Br)Cc1ccccc1 | SC(Br)=Cc1ccccc1 | 0.114 | 0.102 | 2 |